Enthalpies of homolysis, computed (gas phase, 298.15 K, some bonds left out, ±2 kJ/mol):

**CC(=O)OC(O)C(O)Cc1cccs1**

bond: radicals formed, enthalpy of homolysis (kJ/mol)
C-C: CC(=O)OC(O)[CH]O + [CH2]c1cccs1, 307.3
C-H: CC(=O)OC(O)C(O)[CH]c1cccs1 + [H], 369.9
C-C: CC(=O)O[CH]O + O[CH]Cc1cccs1, 371.8
C-O: CC([O])=O + O[CH]C(O)Cc1cccs1, 389.2
C-H: CC(=O)OC(O)[C](O)Cc1cccs1 + [H], 395.8
C-C: [CH3] + O=[C]OC(O)C(O)Cc1cccs1, 402.2
C-O: CC(=O)OC(O)[CH]Cc1cccs1 + [OH], 412.2
C-O: C[C]=O + [O]C(O)C(O)Cc1cccs1, 412.5
C-H: [CH2]C(=O)OC(O)C(O)Cc1cccs1 + [H], 413.2
C-H: CC(=O)O[C](O)C(O)Cc1cccs1 + [H], 414.3
C-O: CC(=O)O[CH]C(O)Cc1cccs1 + [OH], 433.4
O-H: CC(=O)OC([O])C(O)Cc1cccs1 + [H], 450.4
O-H: CC(=O)OC(O)C([O])Cc1cccs1 + [H], 455.9
C-C: [CH2]C(O)C(O)OC(C)=O + [c]1cccs1, 459.5
C-H: CC(=O)OC(O)C(O)Cc1c[c]cs1 + [H], 482.1
C-H: CC(=O)OC(O)C(O)Cc1[c]ccs1 + [H], 484.5
C-H: CC(=O)OC(O)C(O)Cc1cc[c]s1 + [H], 492.5

**Oc1ccc(Br)nn1**

C-Br: Oc1cc[c]nn1 + [Br], 326.2
O-H: [O]c1ccc(Br)nn1 + [H], 415.1
C-H: Oc1c[c]c(Br)nn1 + [H], 473.5
C-H: Oc1[c]cc(Br)nn1 + [H], 474.2
C-O: [OH] + Brc1cc[c]nn1, 485.2

**CN(C)C(N)C(=O)OCS**

C-N: C[N]C + N[CH]C(=O)OCS, 253.6
C-N: CN(C)[CH]C(=O)OCS + [NH2], 288.3
C-S: [CH2]OC(=O)C(N)N(C)C + [SH], 309.9
C-H: CN(C)[C](N)C(=O)OCS + [H], 336.8
C-N: [CH3] + C[N]C(N)C(=O)OCS, 337.2
C-C: CN(C)[CH]N + O=[C]OCS, 355.3
S-H: CN(C)C(N)C(=O)OC[S] + [H], 363.0
C-H: [CH2]N(C)C(N)C(=O)OCS + [H], 386.8
C-H: CN(C)C(N)C(=O)O[CH]S + [H], 408.1
C-O: CN(C)C(N)[C]=O + [O]CS, 410.7
N-H: CN(C)C([NH])C(=O)OCS + [H], 428.2

**CC(Cl)CCO**

C-Cl: C[CH]CCO + [Cl], 360.1
C-C: [CH2]C(C)Cl + [CH2]O, 364.5
C-C: C[CH]Cl + [CH2]CO, 372.5
C-C: [CH3] + OCC[CH]Cl, 374.5
C-O: [CH2]CC(C)Cl + [OH], 397.2
C-H: CC(Cl)C[CH]O + [H], 398.7
C-H: C[C](Cl)CCO + [H], 403.8
C-H: CC(Cl)[CH]CO + [H], 413.9
C-H: [CH2]C(Cl)CCO + [H], 425.3
O-H: CC(Cl)CC[O] + [H], 439.7

**COCC(=O)C1CO1**

C-O: C[O] + [CH2]C(=O)C1CO1, 318.8
C-C: [CH2]OC + O=[C]C1CO1, 333.5
C-H: CO[CH]C(=O)C1CO1 + [H], 345.8
C-O: [CH3] + [O]CC(=O)C1CO1, 349.1
C-C: COC[C]=O + [CH]1CO1, 365.8
C-H: COCC(=O)[C]1CO1 + [H], 405.3
C-H: [CH2]OCC(=O)C1CO1 + [H], 406.0
C-H: COCC(=O)C1[CH]O1 + [H], 436.3

**c1ccc2cc(OCCC3CCOC3)ccc2c1**

C-O: [O]c1ccc2ccccc2c1 + [CH2]CC1CCOC1, 276.0
C-C: [CH2]Oc1ccc2ccccc2c1 + [CH2]C1CCOC1, 369.6
C-C: [CH2]COc1ccc2ccccc2c1 + [CH]1CCOC1, 370.0
C-H: [CH]1CC(CCOc2ccc3ccccc3c2)CO1 + [H], 389.5
C-H: [CH]1OCCC1CCOc1ccc2ccccc2c1 + [H], 390.1
C-H: c1ccc2cc(OCC[C]3CCOC3)ccc2c1 + [H], 403.8
C-H: [CH](CC1CCOC1)Oc1ccc2ccccc2c1 + [H], 403.8
C-H: [CH]1COCC1CCOc1ccc2ccccc2c1 + [H], 411.8
C-H: [CH](COc1ccc2ccccc2c1)C1CCOC1 + [H], 419.1
C-O: [c]1ccc2ccccc2c1 + [O]CCC1CCOC1, 432.1
C-H: [c]1ccc2ccc(OCCC3CCOC3)cc2c1 + [H], 471.4
C-H: [c]1cccc2cc(OCCC3CCOC3)ccc12 + [H], 472.7
C-H: [c]1cccc2ccc(OCCC3CCOC3)cc12 + [H], 472.8
C-H: [c]1ccc2cc(OCCC3CCOC3)ccc2c1 + [H], 472.8
C-H: [c]1cc(OCCC2CCOC2)cc2ccccc12 + [H], 473.3
C-H: [c]1c(OCCC2CCOC2)ccc2ccccc12 + [H], 474.4
C-H: [c]1cc2ccccc2cc1OCCC1CCOC1 + [H], 477.6

**C=C(C=Cc1ccc([N+](=O)[O-])cc1)C(F)F**

C-C: C=[C]C=Cc1ccc([N+](=O)[O-])cc1 + F[CH]F, 370.8
C-H: C=C(C=Cc1ccc([N+](=O)[O-])cc1)[C](F)F + [H], 389.3
C-H: C=C([C]=Cc1ccc([N+](=O)[O-])cc1)C(F)F + [H], 430.9
C-H: C=C(C=[C]c1ccc([N+](=O)[O-])cc1)C(F)F + [H], 433.6
C-F: C=C([CH]F)C=Cc1ccc([N+](=O)[O-])cc1 + [F], 448.5
C-H: [CH]=C(C=Cc1ccc([N+](=O)[O-])cc1)C(F)F + [H], 475.0
C-H: C=C(C=Cc1[c]cc([N+](=O)[O-])cc1)C(F)F + [H], 476.6
C-H: C=C(C=Cc1c[c]c([N+](=O)[O-])cc1)C(F)F + [H], 483.8
C-C: C=[C]C(F)F + [CH]=Cc1ccc([N+](=O)[O-])cc1, 488.8
C-C: [CH]=CC(=C)C(F)F + O=[N+]([O-])c1cc[c]cc1, 494.7

**CCOC1(C(=O)Nc2cnc([Si](C)(C)C)[nH]2)CCCCC1**

C-N: CCOC1([C]=O)CCCCC1 + C[Si](C)(C)c1ncc([NH])[nH]1, 330.1
C-O: CC[O] + C[Si](C)(C)c1ncc(NC(=O)[C]2CCCCC2)[nH]1, 343.3
C-O: [CH2]C + C[Si](C)(C)c1ncc(NC(=O)C2([O])CCCCC2)[nH]1, 354.6
C-C: [CH3] + [CH2]OC1(C(=O)Nc2cnc([Si](C)(C)C)[nH]2)CCCCC1, 369.4
N-H: CCOC1(C(=O)[N]c2cnc([Si](C)(C)C)[nH]2)CCCCC1 + [H], 370.2
C-C: CCO[C]1CCCCC1 + C[Si](C)(C)c1ncc(N[C]=O)[nH]1, 371.7
N-H: CCOC1(C(=O)NC2=CN=C([Si](C)(C)C)[N]2)CCCCC1 + [H], 377.5
C-Si: CCOC1(C(=O)Nc2cnc([Si](C)C)[nH]2)CCCCC1 + [CH3], 383.2
C-H: C[CH]OC1(C(=O)Nc2cnc([Si](C)(C)C)[nH]2)CCCCC1 + [H], 400.0
C-H: CCOC1(C(=O)Nc2cnc([Si](C)(C)C)[nH]2)[CH]CCCC1 + [H], 415.2
C-H: CCOC1(C(=O)Nc2cnc([Si](C)(C)C)[nH]2)CC[CH]CC1 + [H], 415.2
C-H: CCOC1(C(=O)Nc2cnc([Si](C)(C)C)[nH]2)C[CH]CCC1 + [H], 416.8
C-H: [CH2][Si](C)(C)c1ncc(NC(=O)C2(OCC)CCCCC2)[nH]1 + [H], 424.6
C-H: [CH2]COC1(C(=O)Nc2cnc([Si](C)(C)C)[nH]2)CCCCC1 + [H], 429.3
C-Si: CCOC1(C(=O)Nc2cn[c][nH]2)CCCCC1 + C[Si](C)C, 461.5
C-H: CCOC1(C(=O)Nc2[c]nc([Si](C)(C)C)[nH]2)CCCCC1 + [H], 489.3
C-N: CCOC1(C([NH])=O)CCCCC1 + C[Si](C)(C)c1nc[c][nH]1, 514.3